Calculated positions (nm), relaxed positions (nm), forces (kJ/mol/nm, ±9) and work on the way back, half of force times distance (kJ/mol), distorted molecules. Atoms in the order of the SMILES, hydrogens last

**NC(=O)CC=C=Cc1ccc(F)cc1**

{"atoms": ["N", "C", "O", "C", "C", "C", "C", "C", "C", "C", "C", "F", "C", "C", "H", "H", "H", "H", "H", "H", "H", "H", "H", "H"],
 "positions": [[0.1182, -0.0016, 0.4206], [0.1018, -0.0342, 0.2987], [0.166, 0.042, 0.1972], [-0.0043, -0.1325, 0.2702], [0.0307, -0.1925, 0.1393], [-0.0363, -0.161, 0.0104], [-0.1078, -0.1233, -0.0838], [-0.0699, -0.0192, -0.1593], [0.0369, 0.0785, -0.1223], [0.0721, 0.1822, -0.1893], [0.0005, 0.2124, -0.3214], [0.0229, 0.3006, -0.3823], [-0.1218, 0.1349, -0.3636], [-0.1548, 0.0054, -0.2859], [0.1865, 0.0775, 0.4454], [0.0859, -0.0479, 0.5011], [-0.0917, -0.0822, 0.265], [0.0036, -0.2157, 0.3514], [0.1137, -0.2656, 0.1121], [-0.1951, -0.208, -0.1103], [0.0903, 0.058, -0.045], [0.1275, 0.2583, -0.1721], [-0.1724, 0.1415, -0.4513], [-0.2106, -0.0471, -0.3277]],
 "relaxed_positions": [[0.1266, -0.0026, 0.4263], [0.1039, -0.0233, 0.2939], [0.1593, 0.0416, 0.2074], [0.0022, -0.1325, 0.2628], [0.0288, -0.1951, 0.129], [-0.0415, -0.1671, 0.0227], [-0.1079, -0.129, -0.084], [-0.0713, -0.0112, -0.1645], [0.0311, 0.0754, -0.1242], [0.064, 0.1859, -0.2012], [-0.0062, 0.209, -0.3184], [0.0257, 0.3163, -0.393], [-0.108, 0.126, -0.361], [-0.14, 0.0155, -0.2828], [0.1842, 0.0753, 0.4528], [0.0751, -0.0516, 0.4967], [-0.0961, -0.0851, 0.2626], [0.0026, -0.2076, 0.3421], [0.1145, -0.2609, 0.1205], [-0.1941, -0.1863, -0.1162], [0.0843, 0.0565, -0.0318], [0.1426, 0.2538, -0.1716], [-0.1604, 0.1479, -0.4528], [-0.2195, -0.0508, -0.3145]],
 "forces": [[3116.0, 3494.0, 3562.0], [2585.0, 4431.0, -6964.0], [-3105.0, -4015.0, 5083.0], [3760.0, -3479.0, 233.0], [-1969.0, -709.0, -7504.0], [5025.0, -3031.0, 10970.0], [-4611.0, -4627.0, -1570.0], [-1318.0, 5636.0, -6826.0], [-4985.0, -4006.0, -2291.0], [-5073.0, 18.0, -7737.0], [-7773.0, -17926.0, 11350.0], [5315.0, 16567.0, -10729.0], [3636.0, -3412.0, 5826.0], [12805.0, 12046.0, 7327.0], [-1411.0, -1675.0, -952.0], [-723.0, -884.0, 413.0], [-2890.0, 1222.0, 121.0], [-668.0, 1414.0, -1124.0], [-862.0, 1112.0, 1344.0], [1875.0, 2638.0, 221.0], [2756.0, -1429.0, 5167.0], [4311.0, 4141.0, 1995.0], [-1040.0, 951.0, -2476.0], [-8758.0, -8478.0, -5438.0]],
 "work": [[21.5], [43.6], [37.1], [11.4], [41.4], [63.6], [13.6], [41.2], [22.8], [66.6], [73.5], [194.9], [47.8], [166.9], [-0.1], [4.6], [4.4], [11.3], [7.9], [28.9], [26.9], [23.7], [-1.3], [18.8]]}

Sum of the work: 971.3 kJ/mol. Energy above the relaxed shape: 943.8 kJ/mol

**C=CO[N+](=O)[O-]**

{"atoms": ["C", "C", "O", "N", "O", "O", "H", "H", "H"],
 "positions": [[0.1725, -0.0237, 0.0285], [0.0548, 0.0272, 0.0051], [-0.0491, -0.0655, -0.0035], [-0.1807, -0.0096, -0.0321], [-0.1896, 0.1116, -0.0425], [-0.2651, -0.0899, -0.0296], [0.2578, 0.0506, 0.0349], [0.1929, -0.1237, 0.0455], [0.0194, 0.1321, -0.0073]],
 "relaxed_positions": [[0.1722, -0.0211, 0.0298], [0.0505, 0.0252, 0.0055], [-0.0541, -0.0655, -0.0014], [-0.1819, -0.0083, -0.0281], [-0.1889, 0.1108, -0.0424], [-0.267, -0.0918, -0.0327], [0.2541, 0.0488, 0.0353], [0.1915, -0.1263, 0.0442], [0.0236, 0.1282, -0.0099]],
 "forces": [[2381.0, 2964.0, 152.0], [-2084.0, 767.0, -406.0], [-701.0, 116.0, -274.0], [1316.0, 2238.0, 927.0], [332.0, -800.0, -259.0], [-1066.0, -1526.0, -311.0], [-1080.0, -1102.0, -20.0], [150.0, -1641.0, 108.0], [752.0, -1017.0, 81.0]],
 "work": [[3.6], [3.6], [1.5], [2.5], [0.4], [2.9], [3.0], [2.0], [3.5]]}

Sum of the work: 23.0 kJ/mol. Energy above the relaxed shape: 23.2 kJ/mol

**O=C(O)C(=O)/C=C/[C@H](O)C(=O)O**

{"atoms": ["O", "C", "O", "C", "O", "C", "C", "C", "O", "C", "O", "O", "H", "H", "H", "H", "H", "H"],
 "positions": [[0.0438, -0.233, -0.2794], [-0.0646, -0.2316, -0.228], [-0.1697, -0.2995, -0.273], [-0.0963, -0.1501, -0.1018], [-0.2433, -0.1576, -0.044], [0.0136, -0.0711, -0.0448], [-0.0052, -0.0005, 0.067], [0.1015, 0.0829, 0.1315], [0.1131, 0.0504, 0.2673], [0.0676, 0.2305, 0.1179], [0.0452, 0.3012, 0.2128], [0.0661, 0.2715, -0.0091], [-0.2429, -0.2798, -0.2122], [0.1084, -0.0738, -0.0967], [-0.1015, -0.0028, 0.117], [0.1966, 0.0663, 0.0802], [0.0903, 0.13, 0.317], [0.0434, 0.3654, -0.0086]],
 "relaxed_positions": [[0.0438, -0.233, -0.2794], [-0.0646, -0.2316, -0.228], [-0.1697, -0.2995, -0.273], [-0.0963, -0.1501, -0.1018], [-0.2093, -0.1559, -0.0573], [0.0136, -0.0711, -0.0448], [-0.0052, -0.0005, 0.067], [0.1015, 0.0829, 0.1315], [0.1131, 0.0504, 0.2673], [0.0676, 0.2305, 0.1179], [0.0452, 0.3012, 0.2128], [0.0661, 0.2715, -0.0091], [-0.2429, -0.2798, -0.2122], [0.1084, -0.0738, -0.0967], [-0.1015, -0.0028, 0.117], [0.1966, 0.0663, 0.0802], [0.0903, 0.13, 0.317], [0.0434, 0.3654, -0.0086]],
 "forces": [[-117.0, 151.0, 248.0], [-880.0, -13.0, 390.0], [185.0, 33.0, -37.0], [-5360.0, 24.0, 2515.0], [7684.0, 276.0, -3191.0], [-1278.0, -666.0, -321.0], [-57.0, 277.0, 423.0], [40.0, -34.0, 23.0], [-14.0, -26.0, -60.0], [-46.0, 152.0, 67.0], [39.0, -109.0, -104.0], [-2.0, -29.0, 29.0], [-129.0, 51.0, 134.0], [-60.0, -84.0, -95.0], [3.0, -29.0, -23.0], [4.0, 6.0, 7.0], [-12.0, 18.0, 5.0], [3.0, 4.0, -10.0]],
 "work": [[0.0], [0.0], [0.0], [0.0], [152.1], [0.0], [0.0], [0.0], [0.0], [0.0], [0.0], [0.0], [0.0], [0.0], [0.0], [0.0], [0.0], [0.0]]}

Sum of the work: 152.1 kJ/mol. Energy above the relaxed shape: 228.9 kJ/mol